## Bond dissociation enthalpies of COC(=O)CPCO (calculated, gas phase, 298.15 K, from a machine-learned potential, ±0.02 eV)

| bond | radicals formed | bond dissociation enthalpy (eV) |
| --- | --- | --- |
| C-P | COC(=O)C[PH] + [CH2]O | 3.043 |
| C-P | [CH2]C(=O)OC + OC[PH] | 3.126 |
| P-H | COC(=O)C[P]CO + [H] | 3.565 |
| C-H | COC(=O)CP[CH]O + [H] | 3.813 |
| C-O | [CH3] + [O]C(=O)CPCO | 3.842 |
| C-O | [CH2]PCC(=O)OC + [OH] | 3.884 |
| C-H | COC(=O)[CH]PCO + [H] | 3.929 |
| C-C | CO[C]=O + [CH2]PCO | 3.939 |
| C-H | [CH2]OC(=O)CPCO + [H] | 4.335 |
| O-H | COC(=O)CPC[O] + [H] | 4.348 |
| C-O | C[O] + O=[C]CPCO | 4.401 |